# Calculated geometry (gas phase, Å, at the energy minimum)

13
C7H4FN
H -0.15 0.72 -2.54
C -0.67 -0.62 0.53
H 0.59 -0.33 2.23
C 0.03 0.51 -1.50
C -1.60 -1.47 1.21
C 1.13 1.02 -0.83
N -2.34 -2.14 1.78
C 0.44 -0.09 1.19
F -1.91 -0.81 -1.46
C -0.85 -0.31 -0.82
H 2.19 1.13 1.04
H 1.82 1.66 -1.35
C 1.33 0.72 0.52

Structure: N#Cc1ccccc1F

16
C7H6BrNO
H 1.12 2.70 1.85
C -0.04 -0.46 -0.10
Br 0.42 0.83 -2.66
O -0.19 -2.81 -0.20
H -0.26 -1.36 1.81
H -1.49 -0.82 -2.26
C -0.51 -1.75 -0.71
N -1.37 -1.68 -1.75
C 0.80 1.82 1.31
C 0.78 1.83 -0.07
C 0.35 0.70 -0.77
C 0.02 -0.45 1.30
H 0.45 0.65 3.08
H -1.60 -2.54 -2.20
H 1.09 2.70 -0.62
C 0.42 0.67 2.00

Structure: NC(=O)c1ccccc1Br

19
C8H6F3NO
F 1.42 -2.72 0.82
H 1.29 2.52 0.48
C -0.02 1.26 1.44
H -1.04 2.13 -0.86
C -0.20 0.46 0.18
C 0.13 -0.90 0.10
H -0.96 -1.56 -3.04
C -0.75 -0.99 -2.15
C -0.15 -1.62 -1.06
O -0.52 0.93 2.49
C -1.06 0.36 -2.08
C -0.78 1.08 -0.92
C 0.79 -1.62 1.25
H 0.91 2.93 2.11
F -0.07 -2.00 2.18
N 0.69 2.41 1.27
F 1.72 -0.85 1.83
H 0.12 -2.66 -1.12
H -1.53 0.85 -2.92

Structure: NC(=O)c1ccccc1C(F)(F)F